Computed conformers (gas phase, atoms numbered as in the SMILES, hydrogens last, ±0.1 kcal/mol)

C=C(/C=C\CC#N)c1ccc(N)cc1:

conformer,shape,ΔE (kcal/mol)
1,C1-C2-C3-C4 -153°; C3-C4-C5-C6 -114°; C1-C2-C8-C9 -134°; C10-C11-N12-H23 -156°,0.00
2,C1-C2-C3-C4 50°; C3-C4-C5-C6 -105°; C1-C2-C8-C9 29°; C10-C11-N12-H23 -27°,0.37
3,C1-C2-C3-C4 -54°; C3-C4-C5-C6 -130°; C1-C2-C8-C9 150°; C10-C11-N12-H23 -25°,0.62
4,C1-C2-C3-C4 152°; C3-C4-C5-C6 -140°; C1-C2-C8-C9 -46°; C10-C11-N12-H23 -156°,0.77

Oc1cnc(F)cn1:

conformer,shape,ΔE (kcal/mol)
1,H9-O1-C2-C3 180°,0.00
2,H9-O1-C2-C3 0°,4.26

CSc1ccc(C(=O)N([C@H]2Cc3nnsc32)C(F)(F)F)cc1:

conformer,shape,ΔE (kcal/mol)
1,C1-S2-C3-C4 1°; C5-C6-C7-O8 143°; C6-C7-N9-C10 163°; C7-N9-C10-C11 -150°; C7-N9-C17-F18 -11°,0.00
2,C1-S2-C3-C4 -178°; C5-C6-C7-O8 145°; C6-C7-N9-C10 -43°; C7-N9-C10-C11 135°; C7-N9-C17-F18 -168°,1.43
3,C1-S2-C3-C4 180°; C5-C6-C7-O8 31°; C6-C7-N9-C10 41°; C7-N9-C10-C11 121°; C7-N9-C17-F18 -73°,1.66
4,C1-S2-C3-C4 -110°; C5-C6-C7-O8 -142°; C6-C7-N9-C10 50°; C7-N9-C10-C11 -122°; C7-N9-C17-F18 50°,3.35

FC(F)[C@H]1CNCOC1:

conformer,shape,ΔE (kcal/mol)
1,F1-C2-C4-C5 179°; C2 on C4 equatorial,0.00
2,F1-C2-C4-C5 61°; C2 on C4 axial,1.69
3,F1-C2-C4-C5 61°; C2 on C4 equatorial,3.24
4,F1-C2-C4-C5 56°,4.61
5,F1-C2-C4-C5 64°,6.56